Geometry, computed (isolated molecules, Å, at the energy minimum):

23
C7H14OS
H 2.157 0.536 2.026
C 0.913 -0.924 0.028
H 0.147 0.852 -2.819
C 1.156 -0.046 -1.160
C -0.020 -1.154 2.330
H -0.268 1.522 -1.232
C -2.334 0.317 -2.195
H -3.136 -0.409 -2.104
S 2.633 0.305 -1.732
H -2.210 0.588 -3.247
H -0.699 -1.937 1.994
H 0.900 -1.630 2.676
H 0.229 -1.719 -0.275
C 0.284 -0.167 1.210
H -0.659 0.268 0.870
H 1.859 -1.368 0.338
O -1.165 -0.282 -1.682
H -2.593 1.217 -1.629
H 0.749 1.457 2.559
C 1.197 0.946 1.708
H 1.397 1.688 0.934
H -0.475 -0.648 3.181
C -0.062 0.588 -1.779

Structure: COCC(=S)CC(C)C